Tautomeric equilibria, computed (gas phase, 298.15 K, ±3 kJ/mol)

tautomer A	tautomer B	ΔH (A to B) (kJ/mol)	ΔG (A to B) (kJ/mol)	B at equilibrium (%)
COC(=O)c1cccc(C(O)=NCS)c1	COC(=O)c1cccc(C(=O)NCS)c1	-54.2	-54.9	>99
COC(=O)c1cccc(C(O)=NCSC)c1	COC(=O)c1cccc(C(=O)NCSC)c1	-49.1	-49.8	>99